**Calculated reaction thermochemistry (gas phase, 298.15 K, from a machine-learned potential, ±0.6 kcal/mol)**

reaction: heat of reaction (kcal/mol), ΔG (kcal/mol)
- c1cnccn1 + ClCl -> Clc1cnccn1 + Cl: -29.9, -30.3
- C#Cc1cccnc1C + C -> C#C + Cc1cccnc1C: 8.0, 8.0
- C#Cc1cccnc1F + O[N+](=O)[O-] -> C#Cc1ccc([N+](=O)[O-])nc1F + O: -26.5, -25.2
- C#Cc1cccnc1O + ClCl -> C#Cc1ccc(Cl)nc1O + Cl: -30.2, -29.7
- C#Cc1ncccc1S + ClCl -> C#Cc1nccc(Cl)c1S + Cl: -27.9, -27.2
- C=Cc1cccnc1O + O[N+](=O)[O-] -> C=Cc1ccc([N+](=O)[O-])nc1O + O: -28.6, -27.3